Proton affinities of C#CCCC(=NC[Si](C)(C)C)OC (calculated, gas phase, 298.15 K, from a machine-learned potential, ±2 kJ/mol)

{"ion_formed": "C#CCCC(=[NH+]C[Si](C)(C)C)OC", "atom": "N", "proton_affinity_kj_per_mol": 991.2}
{"ion_formed": "C#CCCC(=NC[Si](C)(C)C)[OH+]C", "atom": "O", "proton_affinity_kj_per_mol": 807.0}